**Conformers (computed, gas phase, atoms numbered as in the SMILES, hydrogens last, machine-learned potential, ±0.4 kJ/mol)**

C#CC/C(=N\O)c1ccc(C#N)cc1:

| conformer | shape | relative energy (kJ/mol) |
| --- | --- | --- |
| 1 | C2-C3-C4-N5 -98°; C4-N5-O6-H18 179°; C3-C4-C7-C8 164° | 0.00 |
| 2 | C2-C3-C4-N5 118°; C4-N5-O6-H18 179°; C3-C4-C7-C8 -10° | 0.93 |

CC(C)(C)CNC(=O)CCN:

| conformer | shape | relative energy (kJ/mol) |
| --- | --- | --- |
| 1 | C1-C2-C5-N6 61°; C2-C5-N6-C7 -102°; C5-N6-C7-O8 -2°; N6-C7-C9-C10 -41°; C7-C9-C10-N11 72°; hydrogen bond N6-H···N11 2.04 Å | 0.00 |
| 2 | C1-C2-C5-N6 179°; C2-C5-N6-C7 -101°; C5-N6-C7-O8 0°; N6-C7-C9-C10 34°; C7-C9-C10-N11 -70°; hydrogen bond N6-H···N11 2.03 Å | 0.38 |
| 3 | C1-C2-C5-N6 60°; C2-C5-N6-C7 -100°; C5-N6-C7-O8 -2°; N6-C7-C9-C10 -153°; C7-C9-C10-N11 59° | 3.37 |
| 4 | C1-C2-C5-N6 60°; C2-C5-N6-C7 -100°; C5-N6-C7-O8 1°; N6-C7-C9-C10 173°; C7-C9-C10-N11 -65° | 4.67 |
| 5 | C1-C2-C5-N6 179°; C2-C5-N6-C7 -100°; C5-N6-C7-O8 1°; N6-C7-C9-C10 -179°; C7-C9-C10-N11 -65° | 8.30 |

C=CO[C@H](/C=C/OC(F)(F)F)P(C)C:

| conformer | shape | relative energy (kJ/mol) |
| --- | --- | --- |
| 1 | C1-C2-O3-C4 8°; C2-O3-C4-C5 -83°; O3-C4-C5-C6 -9°; C5-C6-O7-C8 175°; C6-O7-C8-F9 -60° | 0.00 |
| 2 | C1-C2-O3-C4 173°; C2-O3-C4-C5 -78°; O3-C4-C5-C6 -9°; C5-C6-O7-C8 170°; C6-O7-C8-F9 179° | 3.28 |
| 3 | C1-C2-O3-C4 8°; C2-O3-C4-C5 -83°; O3-C4-C5-C6 -9°; C5-C6-O7-C8 0°; C6-O7-C8-F9 -61° | 4.80 |
| 4 | C1-C2-O3-C4 0°; C2-O3-C4-C5 -78°; O3-C4-C5-C6 136°; C5-C6-O7-C8 174°; C6-O7-C8-F9 -179° | 5.33 |
| 5 | C1-C2-O3-C4 -4°; C2-O3-C4-C5 -153°; O3-C4-C5-C6 -9°; C5-C6-O7-C8 172°; C6-O7-C8-F9 -59° | 9.47 |

C=CO[C@H](/C=C\OC(F)(F)F)P(C)C:

| conformer | shape | relative energy (kJ/mol) |
| --- | --- | --- |
| 1 | C1-C2-O3-C4 0°; C2-O3-C4-C5 -76°; O3-C4-C5-C6 138°; C5-C6-O7-C8 171°; C6-O7-C8-F9 -60° | 0.00 |
| 2 | C1-C2-O3-C4 -3°; C2-O3-C4-C5 -154°; O3-C4-C5-C6 143°; C5-C6-O7-C8 175°; C6-O7-C8-F9 -60° | 6.66 |
| 3 | C1-C2-O3-C4 1°; C2-O3-C4-C5 -72°; O3-C4-C5-C6 -25°; C5-C6-O7-C8 -168°; C6-O7-C8-F9 60° | 6.84 |
| 4 | C1-C2-O3-C4 172°; C2-O3-C4-C5 -72°; O3-C4-C5-C6 131°; C5-C6-O7-C8 -172°; C6-O7-C8-F9 -61° | 7.75 |

C=C[C@H](c1nnno1)N(c1cnon1)P(C)C:

| conformer | shape | relative energy (kJ/mol) |
| --- | --- | --- |
| 1 | C1-C2-C3-C4 -120°; C2-C3-C4-N5 -167°; C2-C3-N9-C10 68°; C3-N9-C10-C11 179°; C3-N9-P15-C16 53° | 0.00 |
| 2 | C1-C2-C3-C4 143°; C2-C3-C4-N5 5°; C2-C3-N9-C10 67°; C3-N9-C10-C11 -1°; C3-N9-P15-C16 132° | 1.53 |
| 3 | C1-C2-C3-C4 -122°; C2-C3-C4-N5 21°; C2-C3-N9-C10 67°; C3-N9-C10-C11 -179°; C3-N9-P15-C16 -52° | 2.19 |
| 4 | C1-C2-C3-C4 -12°; C2-C3-C4-N5 -32°; C2-C3-N9-C10 59°; C3-N9-C10-C11 5°; C3-N9-P15-C16 130° | 9.00 |
| 5 | C1-C2-C3-C4 -13°; C2-C3-C4-N5 115°; C2-C3-N9-C10 -153°; C3-N9-C10-C11 -8°; C3-N9-P15-C16 -134° | 9.00 |

CS/C=N\Cc1ccc(Cl)cc1:

| conformer | shape | relative energy (kJ/mol) |
| --- | --- | --- |
| 1 | C1-S2-C3-N4 179°; C3-N4-C5-C6 -178°; N4-C5-C6-C7 174° | 0.00 |
| 2 | C1-S2-C3-N4 -172°; C3-N4-C5-C6 -89°; N4-C5-C6-C7 -59° | 2.13 |
| 3 | C1-S2-C3-N4 -174°; C3-N4-C5-C6 -94°; N4-C5-C6-C7 117° | 2.18 |